Calculated bond lengths and angles of CN(/C=C\c1ccc(Cl)cc1)CCF (gas phase, atoms numbered as in the SMILES, hydrogens last):

| bond | length (Å) |
| --- | --- |
| C1-N2 | 1.457 |
| N2-C3 | 1.384 |
| C3=C4 | 1.351 |
| C4-C5 | 1.466 |
| C5:C6 | 1.400 |
| C6:C7 | 1.389 |
| C7:C8 | 1.388 |
| C8-Cl9 | 1.732 |
| C8:C10 | 1.389 |
| C10:C11 | 1.388 |
| N2-C12 | 1.455 |
| C12-C13 | 1.510 |
| C13-F14 | 1.392 |
| C11:C5 | 1.400 |
| C1-H15 | 1.093 |
| C1-H16 | 1.088 |
| C1-H17 | 1.087 |
| C3-H18 | 1.084 |
| C4-H19 | 1.082 |
| C6-H20 | 1.082 |
| C7-H21 | 1.080 |
| C10-H22 | 1.080 |
| C11-H23 | 1.082 |
| C12-H24 | 1.089 |
| C12-H25 | 1.091 |
| C13-H26 | 1.089 |
| C13-H27 | 1.090 |

| angle | value (degrees) |
| --- | --- |
| C1-N2-C3 | 114.8 |
| C1-N2-C12 | 114.6 |
| C3-N2-C12 | 120.0 |
| N2-C3-C4 | 130.3 |
| C3-C4-C5 | 129.5 |
| C4-C5-C6 | 122.0 |
| C4-C5-C11 | 120.0 |
| C6-C5-C11 | 117.9 |
| C5-C6-C7 | 121.3 |
| C6-C7-C8 | 119.3 |
| C7-C8-Cl9 | 119.6 |
| C7-C8-C10 | 120.9 |
| Cl9-C8-C10 | 119.6 |
| C8-C10-C11 | 119.2 |